**Bond lengths and angles (calculated, gas phase, atoms numbered as in the SMILES, hydrogens last)**

C[C@H]1OC[C@](N(C)C)(S(N)(=O)=O)S1

bond: length (Å)
- C1-C2: 1.504
- C2-O3: 1.403
- O3-C4: 1.408
- C4-C5: 1.549
- C5-N6: 1.448
- N6-C7: 1.467
- N6-C8: 1.464
- C5-S9: 1.825
- S9-N10: 1.649
- S9=O11: 1.428
- S9=O12: 1.428
- C5-S13: 1.836
- S13-C2: 1.843

angle: value (degrees)
- C1-C2-O3: 110.1
- C1-C2-S13: 112.1
- O3-C2-S13: 105.5
- C2-O3-C4: 106.9
- O3-C4-C5: 108.1
- C4-C5-N6: 113.7
- C4-C5-S9: 106.0
- C4-C5-S13: 103.4
- N6-C5-S9: 109.0
- N6-C5-S13: 115.8
- S9-C5-S13: 108.4
- C5-N6-C7: 114.3
- C5-N6-C8: 113.3
- C7-N6-C8: 107.3

O=C(Oc1cnc[nH]1)c1ccnc2ncnnc12

bond: length (Å)
- O1=C2: 1.206
- C2-O3: 1.335
- O3-C4: 1.371
- C4:C5: 1.362
- C5:N6: 1.376
- N6:C7: 1.310
- C7:N8: 1.362
- C2-C9: 1.493
- C9:C10: 1.366
- C10:C11: 1.419
- C11:N12: 1.311
- N12:C13: 1.359
- C13:N14: 1.350
- N14:C15: 1.309
- C15:N16: 1.365
- N16:N17: 1.297
- N17:C18: 1.361
- N8:C4: 1.368
- C18:C9: 1.421
- C18:C13: 1.409

angle: value (degrees)
- O1-C2-O3: 125.8
- O1-C2-C9: 122.9
- O3-C2-C9: 111.2
- C2-O3-C4: 121.5
- O3-C4-C5: 126.8
- O3-C4-N8: 125.9
- C5-C4-N8: 107.3
- C4-C5-N6: 109.0
- C5-N6-C7: 105.8
- N6-C7-N8: 112.2
- C7-N8-C4: 105.7
- C2-C9-C10: 118.7
- C2-C9-C18: 123.7
- C10-C9-C18: 117.6